**Heats of reaction, calculated (isolated molecules, 298.15 K, machine-learned potential, ±0.03 eV)**

reaction	type	ΔH (eV)
Nc1cccc(OCC(=O)O)c1 -> COc1cccc(N)c1 + O=C=O	loss of carbon dioxide	-0.372
Nc1cccc(OCC(=O)O)c1 + CO -> COC(=O)COc1cccc(N)c1 + O	esterification with methanol	-0.227
Nc1cccc(OCC(=O)O)c1 + ClCl -> Nc1cccc(OCC(=O)O)c1Cl + Cl	chlorination of the aromatic ring	-1.267
Nc1cccc(OCC(=O)O)c1 + ClCl -> Nc1cccc(OC(Cl)C(=O)O)c1 + Cl	chlorination of a saturated carbon	-1.168
Nc1cccc(OCC(=O)O)c1 + C -> CCOc1cccc(N)c1 + O=CO	exchange of groups with methane	0.205
Nc1cccc(OCC(=O)O)c1 + O[N+](=O)[O-] -> Nc1ccc([N+](=O)[O-])c(OCC(=O)O)c1 + O	nitration of the aromatic ring with nitric acid	-1.211
Nc1cccc(OCC(=O)O)c1 + C -> CC(=O)O + COc1cccc(N)c1	exchange of groups with methane	0.022
Nc1cccc(OCC(=O)O)c1 + O[N+](=O)[O-] -> Nc1cccc(OCC(=O)O)c1[N+](=O)[O-] + O	nitration of the aromatic ring with nitric acid	-1.194
Nc1cccc(OCCO)c1 + ClCl -> Nc1cccc(OCC(O)Cl)c1 + Cl	chlorination of a saturated carbon	-1.405
Nc1cccc(OCCO)c1 + O[N+](=O)[O-] -> Nc1ccc([N+](=O)[O-])c(OCCO)c1 + O	nitration of the aromatic ring with nitric acid	-1.208
Nc1cccc(OCCO)c1 + ClCl -> Nc1cc(OCCO)ccc1Cl + Cl	chlorination of the aromatic ring	-1.304
Nc1cccc(OCCO)c1 + ClCl -> Nc1cccc(OC(Cl)CO)c1 + Cl	chlorination of a saturated carbon	-1.402
Nc1cccc(OCCO)c1 + ClCl -> Nc1ccc(Cl)c(OCCO)c1 + Cl	chlorination of the aromatic ring	-1.197
Nc1cccc(OCCO)c1 -> C=COc1cccc(N)c1 + O	loss of water	0.385
Nc1cccc(OCCO)c1 + O[N+](=O)[O-] -> Nc1cc(OCCO)ccc1[N+](=O)[O-] + O	nitration of the aromatic ring with nitric acid	-1.449
Nc1cccc(OCCO)c1 + C -> CCO + COc1cccc(N)c1	exchange of groups with methane	0.276